A relaxed molecule, computed positions (Å). Atoms in the order of the SMILES, hydrogens last

Positions:
C1 -0.474 2.819 0.965
O2 -0.045 1.490 0.763
C3 -1.033 0.717 0.119
C4 -0.507 -0.689 -0.067
C5 -0.225 -1.417 1.247
O6 0.825 -2.361 0.963
C7 1.495 -2.004 -0.153
O8 2.445 -2.601 -0.567
C9 0.840 -0.774 -0.761
C10 0.799 -0.864 -2.265
O11 -0.202 -0.658 -2.906
H12 -0.724 3.297 0.014
H13 -1.351 2.852 1.616
H14 0.344 3.356 1.435
H15 -1.950 0.700 0.722
H16 -1.281 1.150 -0.856
H17 -1.237 -1.248 -0.655
H18 -1.074 -1.981 1.620
H19 0.129 -0.728 2.012
H20 1.473 0.078 -0.496
H21 1.750 -1.132 -2.749

Bonds of each atom but hydrogen, with their lengths:
C1: O2 1.411, H12 1.093, H13 1.093, H14 1.086
O2: C1 1.411, C3 1.410
C3: O2 1.410, C4 1.513, H15 1.098, H16 1.095
C4: C3 1.513, C5 1.528, C9 1.518, H17 1.091
C5: C4 1.528, O6 1.440, H18 1.085, H19 1.089
O6: C5 1.440, C7 1.350
C7: O6 1.350, O8 1.196, C9 1.520
O8: C7 1.196
C9: C4 1.518, C7 1.520, C10 1.507, H20 1.094
C10: C9 1.507, O11 1.206, H21 1.100
O11: C10 1.206

Double bonds: C7=O8, C10=O11

SMILES: COC[C@@H]1COC(=O)[C@H]1C=O